Heats of reaction, calculated (isolated molecules, 298.15 K, ±0.5 to 1 kcal/mol):

reaction: type | reaction enthalpy (kcal/mol) | Gibbs energy of reaction (kcal/mol)
O=C1CC(OC(F)(F)F)CO1 + chlorine (ClCl) -> O=C1CC(OC(F)(F)F)C(Cl)O1 + hydrogen chloride (Cl): chlorination of a saturated carbon | -30.3 | -29.6
O=C1CC(OC(F)(F)F)CO1 + chlorine (ClCl) -> O=C1CC(Cl)(OC(F)(F)F)CO1 + hydrogen chloride (Cl): chlorination of a saturated carbon | -25.9 | -24.7
C=CC(F)CC + hydrogen bromide (Br) -> CCC(F)CCBr: addition of hydrogen bromide to the C=C bond | -18.6 | -8.1
C=CC(F)CC + bromine (BrBr) -> CCC(F)C(Br)CBr: addition of bromine to the C=C bond | -28.1 | -16.8
C=CC(F)CC + chlorine (ClCl) -> C=CC(F)(Cl)CC + hydrogen chloride (Cl): chlorination of a saturated carbon | -31.9 | -31.1
C=CC(F)CC + 1,3-butadiene (C=CC=C) -> CCC(F)C1CC=CCC1: Diels-Alder reaction with 1,3-butadiene | -40.5 | -25.9
COC(=O)c1cnccc1S + chlorine (ClCl) -> COC(=O)c1cnc(Cl)cc1S + hydrogen chloride (Cl): chlorination of the aromatic ring | -30.5 | -30.0
COC(=O)c1cnccc1S + chlorine (ClCl) -> COC(=O)c1c(S)ccnc1Cl + hydrogen chloride (Cl): chlorination of the aromatic ring | -25.5 | -25.4
COC(=O)c1cnccc1S + water (O) -> methanol (CO) + O=C(O)c1cnccc1S: hydrolysis of the C(=O)-O bond | 5.1 | 3.9
COC(=O)c1cnccc1S + nitric acid (O[N+](=O)[O-]) -> COC(=O)c1cnc([N+](=O)[O-])cc1S + water (O): nitration of the aromatic ring with nitric acid | -27.2 | -25.9
CN(C)COCCO + chlorine (ClCl) -> CN(C)COCC(O)Cl + hydrogen chloride (Cl): chlorination of a saturated carbon | -34.8 | -32.5
CN(C)COCCO -> C=COCN(C)C + water (O): loss of water | 5.7 | -5.1
CN(C)COCCO + methane (C) -> CCOCN(C)C + methanol (CO): exchange of groups with methane | 6.6 | 4.3
CN(C)COCCO + chlorine (ClCl) -> CN(CCl)COCCO + hydrogen chloride (Cl): chlorination of a saturated carbon | -32.4 | -31.6
CC(=O)OC1COC(Cc2ccccc2)C1 + chlorine (ClCl) -> CC(=O)OC1(Cl)COC(Cc2ccccc2)C1 + hydrogen chloride (Cl): chlorination of a saturated carbon | -27.9 | -27.3
CC(=O)OC1COC(Cc2ccccc2)C1 + chlorine (ClCl) -> CC(=O)OC1COC(Cc2ccccc2Cl)C1 + hydrogen chloride (Cl): chlorination of the aromatic ring | -29.6 | -28.8
CC(=O)OC1COC(Cc2ccccc2)C1 + chlorine (ClCl) -> CC(=O)OC1CC(Cc2ccccc2)OC1Cl + hydrogen chloride (Cl): chlorination of a saturated carbon | -34.4 | -33.7
CC(=O)OC1COC(Cc2ccccc2)C1 + nitric acid (O[N+](=O)[O-]) -> CC(=O)OC1COC(Cc2ccccc2[N+](=O)[O-])C1 + water (O): nitration of the aromatic ring with nitric acid | -28.0 | -26.7